# Computed reaction enthalpies from bond strengths (isolated molecules, 298.15 K, bond dissociation enthalpies in kcal/mol, ±0.6 kcal/mol)

CSC(Br)NC(=O)c1ccccc1 + [H][H] (hydrogen) → c1ccccc1 (benzene) + CSC(Br)NC=O; broken C-C in CSC(Br)NC(=O)c1ccccc1 102.6, H-H in [H][H] (hydrogen) 104.1; formed C-H in c1ccccc1 (benzene) 112.6, C-H in CSC(Br)NC=O 94.8; ΔH 206.7 - 207.4 = -0.7 kcal/mol